Effects of one substituent (computed, isolated molecules, 298.15 K, machine-learned potential, ±2 kJ/mol)

Bond dissociation enthalpy:

{"substituent": "4-methoxyphenyl", "molecule": "C#CCc1ccc(-c2ccc(OC)cc2)s1", "product": "C#CCc1c[c]c(-c2ccc(OC)cc2)s1 + [H]", "bond_dissociation_enthalpy_kj_per_mol": 481}
{"substituent": "4-fluorophenyl", "molecule": "C#CCc1ccc(-c2ccc(F)cc2)s1", "product": "C#CCc1c[c]c(-c2ccc(F)cc2)s1 + [H]", "bond_dissociation_enthalpy_kj_per_mol": 481}
{"substituent": "allyl", "molecule": "C#CCc1ccc(CC=C)s1", "product": "C#CCc1c[c]c(CC=C)s1 + [H]", "bond_dissociation_enthalpy_kj_per_mol": 482}
{"substituent": "H", "molecule": "2-propargylthiophene (C#CCc1cccs1)", "product": "C#CCc1c[c]cs1 + [H]", "bond_dissociation_enthalpy_kj_per_mol": 483}
{"substituent": "ethynyl", "molecule": "C#CCc1ccc(C#C)s1", "product": "C#CCc1c[c]c(C#C)s1 + [H]", "bond_dissociation_enthalpy_kj_per_mol": 487}
{"substituent": "fluoro", "molecule": "C#CCc1ccc(F)s1", "product": "C#CCc1c[c]c(F)s1 + [H]", "bond_dissociation_enthalpy_kj_per_mol": 493}

Deprotonation enthalpy:

{"substituent": "carboxy", "molecule": "CCNC(=O)NCC(=O)O", "product": "CCNC(=O)[N-]CC(=O)O", "deprotonation_enthalpy_kj_per_mol": 1423}
{"substituent": "methylsulfonyl", "molecule": "CCNC(=O)NCS(C)(=O)=O", "product": "CCNC(=O)[N-]CS(C)(=O)=O", "deprotonation_enthalpy_kj_per_mol": 1436}
{"substituent": "nitro", "molecule": "CCNC(=O)NC[N+](=O)[O-]", "product": "CCNC(=O)[N-]C[N+](=O)[O-]", "deprotonation_enthalpy_kj_per_mol": 1441}
{"substituent": "cyano", "molecule": "CCNC(=O)NCC#N", "product": "CCNC(=O)[N-]CC#N", "deprotonation_enthalpy_kj_per_mol": 1444}
{"substituent": "carbamoyl", "molecule": "CCNC(=O)NCC(N)=O", "product": "CCNC(=O)[N-]CC(N)=O", "deprotonation_enthalpy_kj_per_mol": 1458}
{"substituent": "trifluoromethyl", "molecule": "CCNC(=O)NCC(F)(F)F", "product": "CCNC(=O)[N-]CC(F)(F)F", "deprotonation_enthalpy_kj_per_mol": 1464}
{"substituent": "hydroxymethyl", "molecule": "CCNC(=O)NCCO", "product": "CCNC(=O)[N-]CCO", "deprotonation_enthalpy_kj_per_mol": 1474}
{"substituent": "acetamido", "molecule": "CCNC(=O)NCNC(C)=O", "product": "CCNC(=O)[N-]CNC(C)=O", "deprotonation_enthalpy_kj_per_mol": 1475}
{"substituent": "acetyl", "molecule": "CCNC(=O)NCC(C)=O", "product": "CCNC(=O)[N-]CC(C)=O", "deprotonation_enthalpy_kj_per_mol": 1475}
{"substituent": "formyl", "molecule": "CCNC(=O)NCC=O", "product": "CCNC(=O)[N-]CC=O", "deprotonation_enthalpy_kj_per_mol": 1475}
{"substituent": "mercapto", "molecule": "CCNC(=O)NCS", "product": "CCNC(=O)[N-]CS", "deprotonation_enthalpy_kj_per_mol": 1476}
{"substituent": "fluoro", "molecule": "CCNC(=O)NCF", "product": "CCNC(=O)[N-]CF", "deprotonation_enthalpy_kj_per_mol": 1480}
{"substituent": "methylthio", "molecule": "CCNC(=O)NCSC", "product": "CCNC(=O)[N-]CSC", "deprotonation_enthalpy_kj_per_mol": 1481}
{"substituent": "acetoxy", "molecule": "CCNC(=O)NCOC(C)=O", "product": "CCNC(=O)[N-]COC(C)=O", "deprotonation_enthalpy_kj_per_mol": 1482}
{"substituent": "ethynyl", "molecule": "C#CCNC(=O)NCC", "product": "C#CC[N-]C(=O)NCC", "deprotonation_enthalpy_kj_per_mol": 1486}
{"substituent": "hydroxy", "molecule": "CCNC(=O)NCO", "product": "CCNC(=O)[N-]CO", "deprotonation_enthalpy_kj_per_mol": 1487}
{"substituent": "methoxycarbonyl", "molecule": "CCNC(=O)NCC(=O)OC", "product": "CCNC(=O)[N-]CC(=O)OC", "deprotonation_enthalpy_kj_per_mol": 1490}
{"substituent": "phenyl", "molecule": "CCNC(=O)NCc1ccccc1", "product": "CCNC(=O)[N-]Cc1ccccc1", "deprotonation_enthalpy_kj_per_mol": 1491}
{"substituent": "aminomethyl", "molecule": "CCNC(=O)NCCN", "product": "CCNC(=O)[N-]CCN", "deprotonation_enthalpy_kj_per_mol": 1494}
{"substituent": "amino", "molecule": "CCNC(=O)NCN", "product": "CCNC(=O)[N-]CN", "deprotonation_enthalpy_kj_per_mol": 1496}
{"substituent": "methoxy", "molecule": "CCNC(=O)NCOC", "product": "CCNC(=O)[N-]COC", "deprotonation_enthalpy_kj_per_mol": 1496}
{"substituent": "benzyl", "molecule": "CCNC(=O)NCCc1ccccc1", "product": "CCNC(=O)[N-]CCc1ccccc1", "deprotonation_enthalpy_kj_per_mol": 1499}
{"substituent": "tert-butyl", "molecule": "CCNC(=O)NCC(C)(C)C", "product": "CCNC(=O)[N-]CC(C)(C)C", "deprotonation_enthalpy_kj_per_mol": 1500}
{"substituent": "vinyl", "molecule": "C=CCNC(=O)NCC", "product": "C=CC[N-]C(=O)NCC", "deprotonation_enthalpy_kj_per_mol": 1502}
{"substituent": "isopropyl", "molecule": "CCNC(=O)NCC(C)C", "product": "CCNC(=O)[N-]CC(C)C", "deprotonation_enthalpy_kj_per_mol": 1504}
{"substituent": "cyclopropyl", "molecule": "CCNC(=O)NCC1CC1", "product": "CCNC(=O)[N-]CC1CC1", "deprotonation_enthalpy_kj_per_mol": 1504}
{"substituent": "ethyl", "molecule": "CCCNC(=O)NCC", "product": "CCC[N-]C(=O)NCC", "deprotonation_enthalpy_kj_per_mol": 1508}
{"substituent": "dimethylamino", "molecule": "CCNC(=O)NCN(C)C", "product": "CCNC(=O)[N-]CN(C)C", "deprotonation_enthalpy_kj_per_mol": 1511}
{"substituent": "H", "molecule": "CCNC(=O)NC", "product": "CCNC(=O)[N-]C", "deprotonation_enthalpy_kj_per_mol": 1515}

Hydrolysis of the C(=O)-N bond with O:

{"substituent": "mercapto", "molecule": "O=C(CB(O)O)NCS", "product": "NCS + O=C(O)CB(O)O", "reaction_enthalpy_kj_per_mol": 28}
{"substituent": "4-nitrophenyl", "molecule": "O=C(CB(O)O)NCc1ccc([N+](=O)[O-])cc1", "product": "NCc1ccc([N+](=O)[O-])cc1 + O=C(O)CB(O)O", "reaction_enthalpy_kj_per_mol": 30}
{"substituent": "2-thienyl", "molecule": "O=C(CB(O)O)NCc1cccs1", "product": "NCc1cccs1 + O=C(O)CB(O)O", "reaction_enthalpy_kj_per_mol": 32}
{"substituent": "fluoromethyl", "molecule": "O=C(CB(O)O)NCCF", "product": "NCCF + O=C(O)CB(O)O", "reaction_enthalpy_kj_per_mol": 32}
{"substituent": "H", "molecule": "CNC(=O)CB(O)O", "product": "CN + O=C(O)CB(O)O", "reaction_enthalpy_kj_per_mol": 33}
{"substituent": "phenyl", "molecule": "O=C(CB(O)O)NCc1ccccc1", "product": "NCc1ccccc1 + O=C(O)CB(O)O", "reaction_enthalpy_kj_per_mol": 34}
{"substituent": "methoxymethyl", "molecule": "COCCNC(=O)CB(O)O", "product": "COCCN + O=C(O)CB(O)O", "reaction_enthalpy_kj_per_mol": 35}